Computed electron affinities of radicals (gas phase, 298.15 K, ±2 kJ/mol):

| radical | anion | electron affinity (kJ/mol) |
| --- | --- | --- |
| CC[C](N)C(=O)NCN(C)C | CC[C-](N)C(=O)NCN(C)C | 92 |
| CCC([NH])C(=O)NCN(C)C | CCC([NH-])C(=O)NCN(C)C | 157 |
| CCC(N)C(=O)[N]CN(C)C | CCC(N)C(=O)[N-]CN(C)C | 289 |
| CC[C](N)C(=O)NCS | CC[C-](N)C(=O)NCS | 130 |
| CCC(N)C(=O)[N]CS | CCC(N)C(=O)[N-]CS | 309 |
| CCC(N)C(=O)NC[S] | CCC(N)C(=O)NC[S-] | 245 |
| CC[C](N)C(=O)NCS(C)(=O)=O | CC[C-](N)C(=O)NCS(C)(=O)=O | 149 |
| CCC(N)C(=O)[N]CS(C)(=O)=O | CCC(N)C(=O)[N-]CS(C)(=O)=O | 351 |
| CCC(N)C(=O)N[CH]S(C)(=O)=O | CCC(N)C(=O)N[CH-]S(C)(=O)=O | 179 |
| [CH2]S(=O)(=O)CNC(=O)C(N)CC | [CH2-]S(=O)(=O)CNC(=O)C(N)CC | 240 |
| CC[C](N)C(=O)NCSC | CC[C-](N)C(=O)NCSC | 121 |
| CCC(N)C(=O)[N]CSC | CCC(N)C(=O)[N-]CSC | 301 |
| CC[C](N)C(=O)NCc1ccncc1 | CC[C-](N)C(=O)NCc1ccncc1 | 127 |
| CCC(N)C(=O)[N]Cc1ccncc1 | CCC(N)C(=O)[N-]Cc1ccncc1 | 317 |
| CCC[N]C(=O)C(C)N | CCC[N-]C(=O)C(C)N | 275 |
| CCCNC(=O)[C](C)N | CCCNC(=O)[C-](C)N | 90 |
| CCCNC(=O)C(C)[NH] | CCCNC(=O)C(C)[NH-] | 147 |
| CCC[N]C(=O)C(N)Br | CCC[N-]C(=O)C(N)Br | 307 |
| CCC[N]C(=O)C(N)C(C)(C)C | CCC[N-]C(=O)C(N)C(C)(C)C | 284 |
| CCCNC(=O)[C](N)C(C)(C)C | CCCNC(=O)[C-](N)C(C)(C)C | 99 |